Conformers, calculated (isolated molecules, atoms numbered as in the SMILES, hydrogens last, ±0.4 kJ/mol)

CC(C)[C@@H]1NS[C@@H](Oc2[nH]ccc2C(F)(F)F)[C@@H]1NN

| conformer | shape | energy above the lowest (kJ/mol) |
| --- | --- | --- |
| 1 | C1-C2-C4-N5 -63°; S6-C7-O8-C9 -74°; C7-O8-C9-N10 89°; C12-C13-C14-F15 35°; C7-C18-N19-N20 64° | 0.00 |
| 2 | C1-C2-C4-N5 -59°; S6-C7-O8-C9 178°; C7-O8-C9-N10 -132°; C12-C13-C14-F15 -19°; C7-C18-N19-N20 -57° | 4.62 |
| 3 | C1-C2-C4-N5 -61°; S6-C7-O8-C9 -163°; C7-O8-C9-N10 -11°; C12-C13-C14-F15 -130°; C7-C18-N19-N20 59° | 5.51 |
| 4 | C1-C2-C4-N5 171°; S6-C7-O8-C9 -162°; C7-O8-C9-N10 -5°; C12-C13-C14-F15 0°; C7-C18-N19-N20 72° | 11.04 |

CC(C)[C@@H]1NS[C@H](Oc2[nH]ccc2C(F)(F)F)[C@@H]1NN

| conformer | shape | energy above the lowest (kJ/mol) |
| --- | --- | --- |
| 1 | C1-C2-C4-N5 -58°; S6-C7-O8-C9 61°; C7-O8-C9-N10 15°; C12-C13-C14-F15 -12°; C7-C18-N19-N20 -60° | 0.00 |
| 2 | C1-C2-C4-N5 -176°; S6-C7-O8-C9 72°; C7-O8-C9-N10 -83°; C12-C13-C14-F15 136°; C7-C18-N19-N20 150° | 4.74 |
| 3 | C1-C2-C4-N5 -56°; S6-C7-O8-C9 76°; C7-O8-C9-N10 -85°; C12-C13-C14-F15 134°; C7-C18-N19-N20 73° | 6.84 |
| 4 | C1-C2-C4-N5 -178°; S6-C7-O8-C9 157°; C7-O8-C9-N10 82°; C12-C13-C14-F15 101°; C7-C18-N19-N20 -66° | 8.96 |
| 5 | C1-C2-C4-N5 48°; S6-C7-O8-C9 158°; C7-O8-C9-N10 85°; C12-C13-C14-F15 106°; C7-C18-N19-N20 71° | 26.87 |

CC(C)[C@@H]1Nc2n[nH]cc2[C@H]1CCO

| conformer | shape | energy above the lowest (kJ/mol) |
| --- | --- | --- |
| 1 | C1-C2-C4-N5 -171°; C10-C11-C12-C13 49°; C11-C12-C13-O14 68°; C12-C13-O14-H31 -72° | 0.00 |
| 2 | C1-C2-C4-N5 64°; C10-C11-C12-C13 -65°; C11-C12-C13-O14 -59°; C12-C13-O14-H31 -65° | 9.09 |
| 3 | C1-C2-C4-N5 60°; C10-C11-C12-C13 -65°; C11-C12-C13-O14 -59°; C12-C13-O14-H31 -66° | 9.67 |
| 4 | C1-C2-C4-N5 178°; C10-C11-C12-C13 -68°; C11-C12-C13-O14 -64°; C12-C13-O14-H31 70° | 10.61 |
| 5 | C1-C2-C4-N5 -68°; C10-C11-C12-C13 -70°; C11-C12-C13-O14 -179°; C12-C13-O14-H31 -180° | 11.90 |